**Computed acidities (isolated molecules, 298.15 K, from a machine-learned potential, ±3 kJ/mol)**

COc1cc(Sc2cccc(S(N)(=O)=O)c2)cnc1C(C)C:

ion formed,atom,deprotonation enthalpy (kJ/mol)
COc1cc(Sc2cccc(S([NH-])(=O)=O)c2)cnc1C(C)C,N,1391

COc1cc([N+](=O)[O-])nc(C#N)c1S:

ion formed,atom,deprotonation enthalpy (kJ/mol)
COc1cc([N+](=O)[O-])nc(C#N)c1[S-],S,1318

COc1cc2ccccc2cc1OCc1nc2c([nH]1)C(Br)O2:

ion formed,atom,deprotonation enthalpy (kJ/mol)
COc1cc2ccccc2cc1OCc1nc2c([n-]1)C(Br)O2,N,1380

COc1cc2cccnc2cc1C(C)(C)c1nn[nH]n1:

ion formed,atom,deprotonation enthalpy (kJ/mol)
COc1cc2cccnc2cc1C(C)(C)c1nn[n-]n1,N,1377

COc1cc[nH]c1:

ion formed,atom,deprotonation enthalpy (kJ/mol)
COc1cc[n-]c1,N,1499

COc1ccc(C(=O)C2CCNC(CC(F)F)C2)cc1C:

ion formed,atom,deprotonation enthalpy (kJ/mol)
COc1ccc(C(=O)[C-]2CCNC(CC(F)F)C2)cc1C,C,1498
COc1ccc(C(=O)C2CC[N-]C(CC(F)F)C2)cc1C,N,1564

COc1ccc(C(=O)C2CCNCC2C)c(CC(N)=O)c1N:

ion formed,atom,deprotonation enthalpy (kJ/mol)
COc1ccc(C(=O)[C-]2CCNCC2C)c(CC(N)=O)c1N,C,1448
COc1ccc(C(=O)C2CCNCC2C)c([CH-]C(N)=O)c1N,C,1499
COc1ccc(C(=O)C2CCNCC2C)c(CC([NH-])=O)c1N,N,1516
COc1ccc(C(=O)C2CC[N-]CC2C)c(CC(N)=O)c1N,N,1594

COc1ccc(C(=O)Cc2ccc(F)cc2OC)cc1:

ion formed,atom,deprotonation enthalpy (kJ/mol)
COc1ccc(C(=O)[CH-]c2ccc(F)cc2OC)cc1,C,1455

COc1ccc(C(Br)CNC(=O)c2ccccn2)cc1:

ion formed,atom,deprotonation enthalpy (kJ/mol)
COc1ccc(C(Br)C[N-]C(=O)c2ccccn2)cc1,N,1478

COc1ccc(C(CC(=O)c2cnco2)Sc2ccccc2)nc1:

ion formed,atom,deprotonation enthalpy (kJ/mol)
COc1ccc(C([CH-]C(=O)c2cnco2)Sc2ccccc2)nc1,C,1447